# Proton affinities (calculated, isolated molecules, 298.15 K, machine-learned potential, ±0.02 eV)

## C=CCC1NC1c1ccc(C#N)cc1

| ion formed | atom | proton affinity (eV) |
| --- | --- | --- |
| C=CCC1[NH2+]C1c1ccc(C#N)cc1 | N | 9.518 |
| C=CCC1NC1c1ccc(C#[NH+])cc1 | N | 8.631 |

## CC#CC1NC1S(C)(=O)=O

| ion formed | atom | proton affinity (eV) |
| --- | --- | --- |
| CC#CC1[NH2+]C1S(C)(=O)=O | N | 9.191 |
| CC#CC1NC1S(C)(=O)=[OH+] | O | 8.617 |